# Isomers, computed (isolated molecules, 298.15 K)

## C8H17BO2SSi (±1 kJ/mol)

isomer	ΔH relative to the lowest isomer listed (kJ/mol)
C=C[C@H](S/C=C\B(O)O)[Si](C)(C)C	0
C=C[C@H](S/C=C/B(O)O)[Si](C)(C)C	2

## C12H17N (±2 kJ/mol)

isomer	ΔH relative to the lowest isomer listed (kJ/mol)
C[C@H](c1ccncc1)C1CCCC1	0
c1ccc(C[C@H]2CCCNC2)cc1	2
C#C[C@H](CC(C)(C)C)c1cc[nH]c1	178

## C11H15NO3 (±3 kJ/mol)

isomer	ΔH relative to the lowest isomer listed (kJ/mol)
C[C@H](COc1ccccc1)OC(=O)CN	0
NC(=O)COCOCCc1ccccc1	6
COc1ccccc1O[C@H]1CCNCO1	109
COc1ccc([C@H](O)CC(=O)CN)cc1	48